**Calculated proton affinities (isolated molecules, 298.15 K, ±0.4 kcal/mol)**

Nc1nn[nH]n1:

ion formed: atom, proton affinity (kcal/mol)
Nc1n[nH]n[nH+]1: N, 207.2
Nc1nn[nH][nH+]1: N, 194.6
Nc1n[nH][nH+]n1: N, 192.6
[NH3+]c1nn[nH]n1: N, 192.1

Nc1nnc(C(=O)O)s1:

Nc1[nH+]nc(C(=O)O)s1: N, 213.2
Nc1n[nH+]c(C(=O)O)s1: N, 213.0
Nc1nnc(C(O)=[OH+])s1: O, 199.4
[NH3+]c1nnc(C(=O)O)s1: N, 186.2
Nc1nnc(C(=O)[OH2+])s1: O, 178.8